# Acidities of CS(=O)C1C2C1C2[Si](C)(C)C, calculated (gas phase, 298.15 K, machine-learned potential, ±0.5 kcal/mol)

ion formed	atom	deprotonation enthalpy (kcal/mol)
[CH2-]S(=O)C1C2C1C2[Si](C)(C)C	C	372.5
CS(=O)[C-]1C2C1C2[Si](C)(C)C	C	377.2